Geometry, computed (gas phase, Å, at the energy minimum)

**C=CC/C=C/C=C/C=C/CC#N, C11H13N**

25
C=CC/C=C/C=C/C=C/CC#N
C 3.4187 -3.9857 -1.9830
C 3.1607 -2.8614 -1.3172
C 2.3111 -2.7861 -0.0810
C 1.0961 -1.9357 -0.2962
C 0.8414 -0.7984 0.3670
C -0.3299 0.0203 0.1401
C -0.5850 1.1611 0.8088
C -1.7609 1.9721 0.5759
C -2.0155 3.1077 1.2383
C -3.2214 3.9817 1.0338
C -4.1395 3.4712 0.0173
N -4.8526 3.0508 -0.7892
H 3.0257 -4.9371 -1.6485
H 4.0303 -3.9850 -2.8734
H 3.5631 -1.9213 -1.6783
H 2.0129 -3.7982 0.2026
H 2.8929 -2.3711 0.7450
H 0.3990 -2.2693 -1.0589
H 1.5407 -0.4586 1.1251
H -1.0338 -0.3168 -0.6143
H 0.1169 1.5018 1.5634
H -2.4603 1.6243 -0.1775
H -1.3193 3.4584 1.9912
H -3.7753 4.0876 1.9685
H -2.9159 4.9878 0.7404

Rotational constants (GHz): 3.211, 0.215, 0.205

**C=CC/C=C/C=C/C=C\CC#N, C11H13N**

25
C=CC/C=C/C=C/C=C\CC#N
C 4.8723 -1.1298 2.4117
C 3.9296 -0.4004 1.8179
C 2.5285 -0.2428 2.3364
C 1.5224 -0.8029 1.3777
C 0.5922 -0.0760 0.7414
C -0.3584 -0.6373 -0.1934
C -1.2908 0.0870 -0.8432
C -2.2315 -0.5067 -1.7699
C -3.1849 0.1251 -2.4720
C -3.4551 1.6041 -2.4437
C -4.8456 1.8883 -2.0766
N -5.9468 2.0962 -1.7931
H 4.6751 -1.6543 3.3377
H 5.8632 -1.2183 1.9908
H 4.1532 0.1090 0.8870
H 2.4495 -0.7532 3.2990
H 2.3102 0.8139 2.5048
H 1.5819 -1.8691 1.1814
H 0.5320 0.9920 0.9279
H -0.3047 -1.7070 -0.3699
H -1.3345 1.1536 -0.6569
H -2.1467 -1.5794 -1.9015
H -3.8259 -0.4550 -3.1223
H -2.8058 2.1222 -1.7423
H -3.2796 2.0405 -3.4286

Rotational constants (GHz): 3.745, 0.209, 0.204

**C=CC/C=C/C=C\C=C/CC#N, C11H13N**

25
C=CC/C=C/C=C\C=C/CC#N
C -3.0329 4.4970 -0.3819
C -2.3951 3.4407 0.1192
C -0.9253 3.1823 -0.0515
C -0.6742 1.9109 -0.8034
C -0.0320 0.8455 -0.3020
C 0.1720 -0.3712 -1.0626
C 0.7896 -1.4955 -0.6392
C 1.3627 -1.6879 0.6782
C 1.9620 -2.7998 1.1326
C 2.1762 -4.0677 0.3526
C 1.5029 -5.2047 0.9878
N 0.9733 -6.0939 1.5026
H -4.0947 4.6341 -0.2402
H -2.5031 5.2546 -0.9449
H -2.9500 2.6936 0.6760
H -0.4420 3.1198 0.9260
H -0.4791 4.0240 -0.5865
H -1.0655 1.8616 -1.8152
H 0.3484 0.8988 0.7112
H -0.2228 -0.3636 -2.0720
H 0.8481 -2.3167 -1.3411
H 1.2960 -0.8592 1.3706
H 2.3285 -2.8138 2.1505
H 1.8162 -3.9856 -0.6698
H 3.2408 -4.3030 0.3029

Rotational constants (GHz): 3.266, 0.223, 0.219

**C=CC/C=C/C=C/C=C\CC(=O)O, C11H14O2**

27
C=CC/C=C/C=C/C=C\CC(=O)O
C -2.8228 -5.2872 0.5507
C -2.6040 -3.9750 0.6118
C -1.5111 -3.3367 1.4203
C -0.5258 -2.6200 0.5476
C -0.2956 -1.2994 0.5887
C 0.6490 -0.6210 -0.2718
C 0.8752 0.7074 -0.2381
C 1.8245 1.3693 -1.1083
C 2.0867 2.6857 -1.1362
C 1.4352 3.7096 -0.2613
C 1.3787 5.0701 -0.9038
O 1.9266 5.4030 -1.9201
O 0.6302 5.9204 -0.1694
H -3.6162 -5.6985 -0.0560
H -2.2122 -5.9828 1.1117
H -3.2273 -3.3009 0.0344
H -1.9401 -2.6261 2.1303
H -1.0026 -4.1125 1.9977
H 0.0137 -3.2269 -0.1735
H -0.8392 -0.6887 1.3036
H 1.1991 -1.2316 -0.9812
H 0.3224 1.3056 0.4777
H 2.3674 0.7294 -1.7943
H 2.8211 3.0631 -1.8342
H 1.9861 3.8398 0.6756
H 0.4214 3.4342 0.0257
H 0.6596 6.7696 -0.6273

Rotational constants (GHz): 2.654, 0.170, 0.165

**C=CC/C=C/C=C\C=C/CC(=O)O, C11H14O2**

27
C=CC/C=C/C=C\C=C/CC(=O)O
C 5.6580 1.2986 1.5621
C 4.4472 0.7443 1.5586
C 3.1614 1.5205 1.5444
C 2.3633 1.2392 0.3076
C 1.1468 0.6739 0.3014
C 0.4155 0.3993 -0.9192
C -0.8133 -0.1549 -1.0119
C -1.6367 -0.5838 0.1014
C -2.8604 -1.1247 -0.0149
C -3.5665 -1.3625 -1.3142
C -5.0407 -1.6098 -1.1395
O -5.6181 -1.7790 -0.0993
O -5.6700 -1.6409 -2.3330
H 6.5540 0.6954 1.5616
H 5.7809 2.3739 1.5694
H 4.3525 -0.3360 1.5453
H 3.3930 2.5864 1.6063
H 2.5621 1.2629 2.4205
H 2.8298 1.4965 -0.6388
H 0.6907 0.4147 1.2497
H 0.9189 0.6707 -1.8401
H -1.2169 -0.2972 -2.0065
H -1.2376 -0.4656 1.0997
H -3.3980 -1.4233 0.8745
H -3.1679 -2.2410 -1.8306
H -3.4494 -0.5326 -2.0110
H -6.5985 -1.8250 -2.1434

Rotational constants (GHz): 4.031, 0.169, 0.165